Computed electron affinities of radicals (isolated molecules, 298.15 K, machine-learned potential, ±3 kJ/mol)

radical	anion	electron affinity (kJ/mol)
CCc1cccc([N]C(=O)C[N+](=O)[O-])c1	CCc1cccc([N-]C(=O)C[N+](=O)[O-])c1	316
CN(C)[CH]C(=O)Nc1cccc(C#N)c1	CN(C)[CH-]C(=O)Nc1cccc(C#N)c1	189
CN(C)CC(=O)[N]c1cccc(C#N)c1	CN(C)CC(=O)[N-]c1cccc(C#N)c1	321
CN(C)[CH]C(=O)Nc1cccc(C(C)(C)C)c1	CN(C)[CH-]C(=O)Nc1cccc(C(C)(C)C)c1	152
CN(C)CC(=O)[N]c1cccc(C(C)(C)C)c1	CN(C)CC(=O)[N-]c1cccc(C(C)(C)C)c1	264
CN(C)[CH]C(=O)Nc1cccc(C(F)(F)F)c1	CN(C)[CH-]C(=O)Nc1cccc(C(F)(F)F)c1	165
CN(C)CC(=O)[N]c1cccc(C(F)(F)F)c1	CN(C)CC(=O)[N-]c1cccc(C(F)(F)F)c1	305